Computed bonds broken and formed (gas phase, 298.15 K, bond dissociation enthalpies in kcal/mol, machine-learned potential, ±0.5 kcal/mol):

c1cc2ncncc2nn1 + ClCl (chlorine) → Cl (hydrogen chloride) + Clc1ncc2nnccc2n1; broken H-C in c1cc2ncncc2nn1 109.4, Cl-Cl in ClCl (chlorine) 57.8; formed H-Cl in Cl (hydrogen chloride) 103.0, C-Cl in Clc1ncc2nnccc2n1 93.5; ΔH 167.2 - 196.5 = -29.3 kcal/mol

c1cc2nonc2nn1 + ClCl (chlorine) → Cl (hydrogen chloride) + Clc1cnnc2nonc12; broken H-C in c1cc2nonc2nn1 113.1, Cl-Cl in ClCl (chlorine) 57.8; formed H-Cl in Cl (hydrogen chloride) 103.0, C-Cl in Clc1cnnc2nonc12 93.9; ΔH 170.9 - 196.9 = -26.0 kcal/mol